Geometry (computed, isolated molecules, Å, at the energy minimum)

31
C11H9N9O2
H -2.5686 -3.4091 0.3570
N 3.0803 0.2653 -1.7970
O 1.7836 -0.3254 3.6981
C 1.3395 1.2427 -0.4072
C -0.0257 -0.0556 2.2852
H 0.1419 2.4469 0.6895
N 4.5746 1.6715 -2.9934
C -0.0385 -0.1045 0.8668
H -1.7736 -1.4124 -1.3644
C -4.6338 -3.2954 -0.0271
C -2.2521 -0.8604 1.4203
C -3.4333 -2.7708 0.2114
C -3.1918 -1.3069 0.3029
N 1.0598 0.0721 0.0378
C 3.9033 2.7014 -2.4902
H -4.7781 -4.3640 -0.0808
C -1.2838 -0.5405 0.4733
H 4.6183 -0.3914 -2.9972
C 4.1100 0.4812 -2.6098
N 0.6874 2.3988 -0.1536
H 1.1610 3.2386 -0.4438
H -5.5023 -2.6652 -0.1636
N 2.8599 2.6183 -1.6663
O 1.5762 1.5460 2.6090
N -0.9686 -0.3521 3.1565
H -4.1105 -0.7336 0.1967
C 2.4989 1.3742 -1.3501
N 1.2154 0.4163 2.9262
N -2.1058 -0.7934 -0.6365
H 4.2302 3.6934 -2.7709
N -2.1736 -0.7862 2.7211

Structure: C=C[C@@H]1Nc2c1nnc([N+](=O)[O-])c2/N=C(\N)c1ncncn1

27
C9H13N3O2
H -0.1796 1.2717 -0.5076
H 0.1168 -1.0763 -2.4167
H 4.3690 -1.7928 0.0646
H -2.8646 2.2313 -2.6100
O 2.7890 -1.0199 -1.0206
C -0.5912 0.4485 -1.1019
C 0.5485 -0.3113 -1.7642
H 1.2612 0.2262 2.6268
N 0.0805 -1.6131 1.2200
H -1.8146 -1.0202 1.6730
H -1.6884 -1.2123 -0.6553
C 0.4702 0.9579 2.5294
C -0.9608 -0.5922 1.1411
C 1.2521 -1.4245 0.4980
C -0.6308 0.7141 1.8232
H -3.0277 1.4685 -1.0096
H -1.4011 1.4725 1.7352
H 0.2861 -1.9000 2.1659
C 1.4400 -0.9048 -0.7411
N -1.4153 -0.3449 -0.2110
H 1.1157 0.3715 -2.3959
H 0.6096 1.9085 3.0232
O -1.3766 0.9496 -2.1534
H -1.8339 2.7628 -1.2633
C -2.3293 1.9029 -1.7244
C 3.3105 -1.6049 0.0676
N 2.4647 -1.8686 1.0070

Structure: C=C[C@@H]1Nc2ncoc2C[C@@H](OC)N1